**Conformers, calculated (isolated molecules, atoms numbered as in the SMILES, hydrogens last, ±0.1 kcal/mol)**

CC(=O)O[C@H](O)[C@H](O)Cc1ccc(N)cc1:

| conformer | shape | relative energy (kcal/mol) |
| --- | --- | --- |
| 1 | C1-C2-O4-C5 -176°; C2-O4-C5-O6 -66°; O4-C5-O6-H21 69°; O4-C5-C7-O8 69°; C5-C7-O8-H23 44°; hydrogen bond O6-H···O3 2.11 Å; hydrogen bond O8-H···O6 2.19 Å | 0.00 |
| 2 | C1-C2-O4-C5 -178°; C2-O4-C5-O6 -66°; O4-C5-O6-H21 72°; O4-C5-C7-O8 -56°; C5-C7-O8-H23 54°; hydrogen bond O6-H···O3 2.16 Å | 0.31 |
| 3 | C1-C2-O4-C5 179°; C2-O4-C5-O6 -61°; O4-C5-O6-H21 71°; O4-C5-C7-O8 -166°; C5-C7-O8-H23 -61°; hydrogen bond O6-H···O3 2.11 Å | 1.03 |
| 4 | C1-C2-O4-C5 176°; C2-O4-C5-O6 -103°; O4-C5-O6-H21 -72°; O4-C5-C7-O8 55°; C5-C7-O8-H23 -63° | 1.14 |
| 5 | C1-C2-O4-C5 -178°; C2-O4-C5-O6 -65°; O4-C5-O6-H21 68°; O4-C5-C7-O8 67°; C5-C7-O8-H23 49°; hydrogen bond O6-H···O3 2.10 Å | 1.42 |

CC(=O)O[C@H](O)[C@@H](O)Cc1ccc(N)cc1:

| conformer | shape | relative energy (kcal/mol) |
| --- | --- | --- |
| 1 | C1-C2-O4-C5 -176°; C2-O4-C5-O6 -68°; O4-C5-O6-H21 75°; O4-C5-C7-O8 179°; C5-C7-O8-H23 -49°; hydrogen bond O6-H···O3 2.19 Å | 0.00 |
| 2 | C1-C2-O4-C5 -174°; C2-O4-C5-O6 -71°; O4-C5-O6-H21 73°; O4-C5-C7-O8 167°; C5-C7-O8-H23 -44°; hydrogen bond O6-H···O3 2.23 Å; hydrogen bond O8-H···O6 2.13 Å | 0.56 |
| 3 | C1-C2-O4-C5 -178°; C2-O4-C5-O6 -66°; O4-C5-O6-H21 73°; O4-C5-C7-O8 176°; C5-C7-O8-H23 -53°; hydrogen bond O6-H···O3 2.16 Å | 0.95 |
| 4 | C1-C2-O4-C5 -177°; C2-O4-C5-O6 -67°; O4-C5-O6-H21 70°; O4-C5-C7-O8 -68°; C5-C7-O8-H23 174°; hydrogen bond O6-H···O3 2.15 Å | 1.16 |
| 5 | C1-C2-O4-C5 180°; C2-O4-C5-O6 -157°; O4-C5-O6-H21 -80°; O4-C5-C7-O8 73°; C5-C7-O8-H23 167°; hydrogen bond O6-H···O8 2.07 Å | 1.99 |